**Electron affinities of radicals, computed (gas phase, 298.15 K, ±2 kJ/mol)**

radical                                anion                                   electron affinity (kJ/mol)
CN(C)c1ccc2c([NH])c[nH]c2c1            CN(C)c1ccc2c([NH-])c[nH]c2c1            91
CN(C)c1ccc2c(c1)[N]C=C2N               CN(C)c1ccc2c(N)c[n-]c2c1                167
CN(C)c1ccc2c([O])c[nH]c2c1             CN(C)c1ccc2c([O-])c[nH]c2c1             141
CN(C)c1ccc2c(c1)[N]C=C2O               CN(C)c1ccc2c(O)c[n-]c2c1                186
[CH2]S(=O)(=O)c1c[nH]c2cc(N(C)C)ccc12  [CH2-]S(=O)(=O)c1c[nH]c2cc(N(C)C)ccc12  207
CN(C)c1ccc2c(c1)[N]C=C2S(C)(=O)=O      CN(C)c1ccc2c(S(C)(=O)=O)c[n-]c2c1       288
CN(C)c1ccc2c([S])c[nH]c2c1             CN(C)c1ccc2c([S-])c[nH]c2c1             180
CN(C)c1ccc2c(c1)[N]C=C2S               CN(C)c1ccc2c(S)c[n-]c2c1                226
COC(=O)C1=C[N]c2cc(Br)ccc21            COC(=O)c1c[n-]c2cc(Br)ccc12             317
COC(=O)C1=C[N]c2cc(C#N)ccc21           COC(=O)c1c[n-]c2cc(C#N)ccc12            349
COC(=O)C1=C[N]c2cc(C(C)(C)C)ccc21      COC(=O)c1c[n-]c2cc(C(C)(C)C)ccc12       290
COC(=O)C1=C[N]c2cc(C(C)=O)ccc21        COC(=O)c1c[n-]c2cc(C(C)=O)ccc12         329
[CH2]C(=O)c1ccc2c(C(=O)OC)c[nH]c2c1    [CH2-]C(=O)c1ccc2c(C(=O)OC)c[nH]c2c1    206
COC(=O)C1=C[N]c2cc(C(C)C)ccc21         COC(=O)c1c[n-]c2cc(C(C)C)ccc12          288
COC(=O)C1=C[N]c2cc(C)ccc21             COC(=O)c1c[n-]c2cc(C)ccc12              286
COC(=O)C1=C[N]c2cc(F)ccc21             COC(=O)c1c[n-]c2cc(F)ccc12              304
COC(=O)C1=C[N]c2cc(N)ccc21             COC(=O)c1c[n-]c2cc(N)ccc12              260
COC(=O)c1c[nH]c2cc([NH])ccc12          COC(=O)c1c[nH]c2cc([NH-])ccc12          160